Tautomers, computed (isolated molecules, 298.15 K, machine-learned potential, ±0.03 eV):

tautomer A                             tautomer B                              ΔH (A to B) (eV)  ΔG (A to B) (eV)
COC(=O)c1cccc2cc([N+](=O)[O-])[nH]c12  COC(=O)C1C=CC=C2C=C([N+](=O)[O-])N=C21  1.946             1.903